Calculated tautomers (gas phase, 298.15 K, from a machine-learned potential, ±1.5 kJ/mol)

| tautomer A | tautomer B | ΔH (A to B) (kJ/mol) | ΔG (A to B) (kJ/mol) | B at equilibrium (%) |
| --- | --- | --- | --- | --- |
| CC=C(O)NCOC | CCC(=O)NCOC | -101.8 | -103.3 | >99 |
| CCC(O)=NCOC | CCC(=O)NCOC | -51.4 | -54.1 | >99 |